# Electron affinities of radicals (calculated, isolated molecules, 298.15 K, ±0.5 kcal/mol)

{"radical": "[CH2]C(=O)N1CCC(SC)C1", "anion": "[CH2-]C(=O)N1CCC(SC)C1", "electron_affinity_kcal_per_mol": 37.9}
{"radical": "CSC1CCN(C([NH])=O)C1", "anion": "CSC1CCN(C([NH-])=O)C1", "electron_affinity_kcal_per_mol": 62.1}